**Computed bond dissociation enthalpy by substituent (gas phase, 298.15 K, ±0.6 kcal/mol)**

substituent: molecule, product, bond dissociation enthalpy (kcal/mol)
aminomethyl: NCN1CCC(C(F)(F)F)CC1=O, NCN1[CH]CC(C(F)(F)F)CC1=O + [H], 90.4
tert-butyl: CC(C)(C)N1CCC(C(F)(F)F)CC1=O, CC(C)(C)N1[CH]CC(C(F)(F)F)CC1=O + [H], 90.5
ethyl: CCN1CCC(C(F)(F)F)CC1=O, CCN1[CH]CC(C(F)(F)F)CC1=O + [H], 90.5
cyclopropyl: O=C1CC(C(F)(F)F)CCN1C1CC1, O=C1CC(C(F)(F)F)C[CH]N1C1CC1 + [H], 90.8
isopropyl: CC(C)N1CCC(C(F)(F)F)CC1=O, CC(C)N1[CH]CC(C(F)(F)F)CC1=O + [H], 90.9
phenyl: O=C1CC(C(F)(F)F)CCN1c1ccccc1, O=C1CC(C(F)(F)F)C[CH]N1c1ccccc1 + [H], 91.0
methyl: CN1CCC(C(F)(F)F)CC1=O, CN1[CH]CC(C(F)(F)F)CC1=O + [H], 91.1
H: O=C1CC(C(F)(F)F)CCN1, O=C1CC(C(F)(F)F)C[CH]N1 + [H], 91.2
benzyl: O=C1CC(C(F)(F)F)CCN1Cc1ccccc1, O=C1CC(C(F)(F)F)C[CH]N1Cc1ccccc1 + [H], 91.4
dimethylamino: CN(C)N1CCC(C(F)(F)F)CC1=O, CN(C)N1[CH]CC(C(F)(F)F)CC1=O + [H], 91.6
hydroxymethyl: O=C1CC(C(F)(F)F)CCN1CO, O=C1CC(C(F)(F)F)C[CH]N1CO + [H], 91.6
hydroxy: O=C1CC(C(F)(F)F)CCN1O, O=C1CC(C(F)(F)F)C[CH]N1O + [H], 91.7
amino: NN1CCC(C(F)(F)F)CC1=O, NN1[CH]CC(C(F)(F)F)CC1=O + [H], 91.8
mercapto: O=C1CC(C(F)(F)F)CCN1S, O=C1CC(C(F)(F)F)C[CH]N1S + [H], 92.1
methylthio: CSN1CCC(C(F)(F)F)CC1=O, CSN1[CH]CC(C(F)(F)F)CC1=O + [H], 92.4
methoxy: CON1CCC(C(F)(F)F)CC1=O, CON1[CH]CC(C(F)(F)F)CC1=O + [H], 92.6
bromo: O=C1CC(C(F)(F)F)CCN1Br, O=C1CC(C(F)(F)F)C[CH]N1Br + [H], 92.9
vinyl: C=CN1CCC(C(F)(F)F)CC1=O, C=CN1[CH]CC(C(F)(F)F)CC1=O + [H], 93.1
chloro: O=C1CC(C(F)(F)F)CCN1Cl, O=C1CC(C(F)(F)F)C[CH]N1Cl + [H], 93.3
ethynyl: C#CN1CCC(C(F)(F)F)CC1=O, C#CN1[CH]CC(C(F)(F)F)CC1=O + [H], 93.6
formyl: O=CN1CCC(C(F)(F)F)CC1=O, O=CN1[CH]CC(C(F)(F)F)CC1=O + [H], 93.8
acetoxy: CC(=O)ON1CCC(C(F)(F)F)CC1=O, CC(=O)ON1[CH]CC(C(F)(F)F)CC1=O + [H], 93.8
acetamido: CC(=O)NN1CCC(C(F)(F)F)CC1=O, CC(=O)NN1[CH]CC(C(F)(F)F)CC1=O + [H], 93.9
trifluoromethyl: O=C1CC(C(F)(F)F)CCN1C(F)(F)F, O=C1CC(C(F)(F)F)C[CH]N1C(F)(F)F + [H], 94.0
methylsulfonyl: CS(=O)(=O)N1CCC(C(F)(F)F)CC1=O, CS(=O)(=O)N1[CH]CC(C(F)(F)F)CC1=O + [H], 94.2
carbamoyl: NC(=O)N1CCC(C(F)(F)F)CC1=O, NC(=O)N1[CH]CC(C(F)(F)F)CC1=O + [H], 94.2
acetyl: CC(=O)N1CCC(C(F)(F)F)CC1=O, CC(=O)N1[CH]CC(C(F)(F)F)CC1=O + [H], 94.3
cyano: N#CN1CCC(C(F)(F)F)CC1=O, N#CN1[CH]CC(C(F)(F)F)CC1=O + [H], 94.6
methoxycarbonyl: COC(=O)N1CCC(C(F)(F)F)CC1=O, COC(=O)N1[CH]CC(C(F)(F)F)CC1=O + [H], 94.7
fluoro: O=C1CC(C(F)(F)F)CCN1F, O=C1CC(C(F)(F)F)C[CH]N1F + [H], 94.8
nitro: O=C1CC(C(F)(F)F)CCN1[N+](=O)[O-], O=C1CC(C(F)(F)F)C[CH]N1[N+](=O)[O-] + [H], 95.7
carboxy: O=C(O)N1CCC(C(F)(F)F)CC1=O, O=C(O)N1[CH]CC(C(F)(F)F)CC1=O + [H], 95.8